Geometry, calculated (gas phase, Å, at the energy minimum)

CO[C@H]1CC[C@H](P(C)C)[C@H]1C#N, C9H16NOP

28
CO[C@H]1CC[C@H](P(C)C)[C@H]1C#N
C 1.9113 -3.0466 0.2903
O 1.1474 -2.1358 -0.4825
C 1.6728 -0.8269 -0.5071
C 1.3016 -0.1929 -1.8357
C -0.1993 0.0911 -1.7036
C -0.4499 0.3386 -0.1926
P -1.0791 2.0457 0.1231
C -2.7791 1.8404 -0.5403
C -1.4616 1.9374 1.9155
C 0.9242 0.0916 0.4818
C 0.8125 -0.4549 1.8299
N 0.7159 -0.8872 2.8986
H 1.4151 -4.0094 0.2151
H 2.9250 -3.1330 -0.1099
H 1.9598 -2.7517 1.3387
H 2.7494 -0.8433 -0.3176
H 1.5451 -0.8494 -2.6675
H 1.8565 0.7393 -1.9530
H -0.4948 0.9455 -2.3133
H -0.7772 -0.7691 -2.0338
H -1.1655 -0.3899 0.1935
H -3.2761 0.9690 -0.1107
H -3.3626 2.7303 -0.3070
H -2.7485 1.7353 -1.6238
H -2.0290 1.0375 2.1581
H -2.0460 2.8126 2.1985
H -0.5463 1.9425 2.5053
H 1.4786 1.0332 0.5500

Rotational constants (GHz): 1.274, 0.590, 0.453

CO[C@H]1CC[C@@H](P(C)C)[C@@H]1C#N, C9H16NOP

28
CO[C@H]1CC[C@@H](P(C)C)[C@@H]1C#N
C -1.1890 -2.4933 -2.3929
O -0.2508 -1.4379 -2.3931
C 0.5469 -1.4241 -1.2304
C 1.6676 -0.4157 -1.4392
C 1.0799 0.9049 -0.9518
C 0.3702 0.5032 0.3445
P -0.8854 1.7332 0.9113
C -1.2620 1.0594 2.5777
C 0.2519 3.0892 1.4019
C -0.2603 -0.8678 -0.0096
C -0.2792 -1.7901 1.1202
N -0.2679 -2.5277 2.0119
H -1.7321 -2.4379 -3.3311
H -0.6846 -3.4607 -2.3185
H -1.9003 -2.4081 -1.5664
H 0.9169 -2.4339 -1.0292
H 2.5193 -0.6905 -0.8145
H 1.9858 -0.4095 -2.4790
H 1.8317 1.6750 -0.7887
H 0.3538 1.2814 -1.6758
H 1.1186 0.3550 1.1301
H -1.8447 0.1432 2.4934
H -1.8629 1.7881 3.1210
H -0.3573 0.8468 3.1493
H 0.6809 3.5567 0.5169
H -0.3141 3.8491 1.9399
H 1.0574 2.7296 2.0450
H -1.2902 -0.7180 -0.3430

Rotational constants (GHz): 1.152, 0.570, 0.464

C1CC[C@H](C2CC2)OC1, C8H14O

23
C1CC[C@H](C2CC2)OC1
C -1.4501 2.1233 0.0543
C -0.9665 1.5251 -1.2611
C -0.7047 0.0343 -1.0810
C 0.2196 -0.2150 0.1033
C 0.4214 -1.6722 0.3736
C 1.6687 -2.1221 1.0698
C 1.4830 -2.4040 -0.3962
O -0.3064 0.3711 1.2871
C -0.4732 1.7723 1.1613
H -1.5488 3.2076 -0.0186
H -2.4305 1.7157 0.3096
H -0.0379 2.0209 -1.5595
H -1.6903 1.6972 -2.0580
H -1.6463 -0.4886 -0.8932
H -0.2587 -0.3993 -1.9777
H 1.1993 0.2448 -0.1085
H -0.4880 -2.2148 0.5954
H 1.5970 -2.9494 1.7582
H 2.3780 -1.3567 1.3483
H 2.0747 -1.8310 -1.0958
H 1.2813 -3.4195 -0.6994
H 0.5007 2.2389 0.9573
H -0.8219 2.1215 2.1311

Rotational constants (GHz): 3.638, 1.057, 0.883

C[C@H]1C[C@H]2C[C@H]([Si](C)(C)C)S[C@]2(NO)C1, C11H23NOSSi

38
C[C@H]1C[C@H]2C[C@H]([Si](C)(C)C)S[C@]2(NO)C1
C 4.0181 -1.5233 -1.2716
C 2.9546 -0.4801 -0.9688
C 1.6423 -0.7206 -1.7656
C 0.5769 -0.3289 -0.7574
C -0.9020 -0.6254 -0.8637
C -1.4924 -0.2854 0.5342
Si -2.3115 1.4108 0.6528
C -1.1346 2.7398 0.0730
C -3.8317 1.3928 -0.4360
C -2.8076 1.7206 2.4249
S -0.1099 -0.3870 1.7785
C 1.1027 -0.9566 0.5325
N 1.2177 -2.4103 0.4671
O -0.0255 -3.0793 0.5847
C 2.5412 -0.4474 0.5391
H 3.6602 -2.5138 -0.9895
H 4.2523 -1.5391 -2.3364
H 4.9409 -1.3197 -0.7276
H 3.3470 0.5038 -1.2319
H 1.5503 -1.7727 -2.0334
H 1.6058 -0.1239 -2.6763
H 0.6764 0.7497 -0.5912
H -1.3762 -0.0198 -1.6396
H -1.0658 -1.6746 -1.0998
H -2.2270 -1.0429 0.8168
H -0.2233 2.7457 0.6723
H -0.8566 2.6067 -0.9738
H -1.6039 3.7209 0.1668
H -4.3701 2.3392 -0.3625
H -4.5180 0.5975 -0.1408
H -3.5748 1.2398 -1.4851
H -1.9400 1.7090 3.0855
H -3.5093 0.9629 2.7771
H -3.2916 2.6937 2.5242
H 1.7672 -2.7088 1.2676
H -0.4462 -2.6754 1.3643
H 2.5641 0.5656 0.9364
H 3.2003 -1.0637 1.1531

Rotational constants (GHz): 0.900, 0.304, 0.283

C[C@H]1C[C@@H]2C[C@H]([Si](C)(C)C)S[C@]2(NO)C1, C11H23NOSSi

38
C[C@H]1C[C@@H]2C[C@H]([Si](C)(C)C)S[C@]2(NO)C1
C -0.7379 -3.9243 1.6405
C -0.5970 -2.4905 1.1650
C -1.8703 -1.8930 0.5646
C -1.5806 -0.3917 0.4888
C -0.8243 0.0101 -0.7775
C 0.0023 1.2573 -0.4653
Si 1.3087 1.7003 -1.7543
C 2.3079 3.1469 -1.1304
C 0.4118 2.1610 -3.3274
C 2.4139 0.2257 -2.0484
S 0.7616 0.8567 1.1372
C -0.6917 -0.1241 1.7330
N -1.4501 0.5587 2.7680
O -1.7095 1.9051 2.4123
C -0.2729 -1.4965 2.2817
H -0.9871 -4.5896 0.8138
H 0.1860 -4.2844 2.0933
H -1.5312 -4.0017 2.3859
H 0.2008 -2.4390 0.4178
H -2.1274 -2.3178 -0.4069
H -2.7047 -2.0806 1.2449
H -2.4790 0.2174 0.5833
H -0.1549 -0.7998 -1.0793
H -1.5181 0.1926 -1.6011
H -0.6703 2.1092 -0.3239
H 1.6707 4.0101 -0.9327
H 3.0577 3.4466 -1.8644
H 2.8271 2.8958 -0.2044
H -0.1701 1.3213 -3.7102
H -0.2718 2.9954 -3.1631
H 1.1169 2.4573 -4.1055
H 1.8691 -0.5996 -2.5088
H 2.8425 -0.1333 -1.1120
H 3.2354 0.4921 -2.7157
H -0.8887 0.5927 3.6157
H -0.8427 2.2574 2.1421
H 0.7698 -1.5216 2.5945
H -0.9016 -1.7224 3.1489

Rotational constants (GHz): 0.747, 0.319, 0.275

C=C(/C=C\N)N(C)C, C6H12N2

20
C=C(/C=C\N)N(C)C
C -1.2449 1.1501 1.4303
C -0.5859 0.2401 0.6872
C -0.8807 -1.1887 0.8416
C -0.7908 -2.1414 -0.1061
N -0.2752 -2.0077 -1.3822
N 0.3574 0.5874 -0.3097
C 0.4748 2.0051 -0.5855
C 1.6765 -0.0030 -0.0916
H -2.0073 0.8169 2.1178
H -1.0654 2.2099 1.3565
H -1.2954 -1.4878 1.7929
H -1.1034 -3.1468 0.1432
H -0.1907 -1.0530 -1.6987
H -0.6479 -2.6436 -2.0638
H 1.1467 2.1381 -1.4315
H 0.8804 2.5671 0.2665
H -0.4998 2.4147 -0.8405
H 2.2805 0.1355 -0.9869
H 2.1875 0.4732 0.7544
H 1.5837 -1.0660 0.1059

Rotational constants (GHz): 2.852, 1.726, 1.278